## Electron affinities of radicals (computed, gas phase, 298.15 K, from a machine-learned potential, ±0.6 kcal/mol)

{"radical": "CNC(=O)[CH]P(=O)(O)O", "anion": "CNC(=O)[CH-]P(=O)(O)O", "electron_affinity_kcal_per_mol": 66.9}
{"radical": "CNC(=O)CP([O])(=O)O", "anion": "CNC(=O)CP(=O)([O-])O", "electron_affinity_kcal_per_mol": 106.5}
{"radical": "[CH2]C(=O)Nc1cnc(NC(C)=O)nc1", "anion": "[CH2-]C(=O)Nc1cnc(NC(C)=O)nc1", "electron_affinity_kcal_per_mol": 54.9}
{"radical": "CC(=O)[N]c1cnc(NC(C)=O)nc1", "anion": "CC(=O)[N-]c1cnc(NC(C)=O)nc1", "electron_affinity_kcal_per_mol": 74.6}
{"radical": "CC(=O)[N]c1ncc(NC(C)=O)cn1", "anion": "CC(=O)[N-]c1ncc(NC(C)=O)cn1", "electron_affinity_kcal_per_mol": 67.2}
{"radical": "[CH2]C(=O)Nc1ncc(NC(C)=O)cn1", "anion": "[CH2-]C(=O)Nc1ncc(NC(C)=O)cn1", "electron_affinity_kcal_per_mol": 45.5}
{"radical": "[CH2]C(=O)OCC=Cc1cccc(Br)c1", "anion": "[CH2-]C(=O)OCC=Cc1cccc(Br)c1", "electron_affinity_kcal_per_mol": 45.4}
{"radical": "C=COC(C=CB([O])O)CF", "anion": "C=COC(C=CB([O-])O)CF", "electron_affinity_kcal_per_mol": 82.7}
{"radical": "CN(C)C[N]S(=O)(=O)CC(C)(C)C", "anion": "CN(C)C[N-]S(=O)(=O)CC(C)(C)C", "electron_affinity_kcal_per_mol": 71.1}
{"radical": "CN(C)CNS(=O)(=O)[CH]C(C)(C)C", "anion": "CN(C)CNS(=O)(=O)[CH-]C(C)(C)C", "electron_affinity_kcal_per_mol": 47.2}
{"radical": "[C]#CC(C=C)NC=CC=C", "anion": "[C-]#CC(C=C)NC=CC=C", "electron_affinity_kcal_per_mol": 78.0}
{"radical": "C#CC(C=C)[N]C=CC=C", "anion": "C#CC(C=C)[N-]C=CC=C", "electron_affinity_kcal_per_mol": 38.9}
{"radical": "CCO[C](Oc1nnn(C#N)n1)C(=O)O", "anion": "CCO[C-](Oc1nnn(C#N)n1)C(=O)O", "electron_affinity_kcal_per_mol": 50.3}
{"radical": "CCOC(Oc1nnn(C#N)n1)C([O])=O", "anion": "CCOC(Oc1nnn(C#N)n1)C(=O)[O-]", "electron_affinity_kcal_per_mol": 100.3}
{"radical": "[CH2]C(=O)NCC=CBr", "anion": "[CH2-]C(=O)NCC=CBr", "electron_affinity_kcal_per_mol": 41.0}
{"radical": "CC(=O)[N]CC=CBr", "anion": "CC(=O)[N-]CC=CBr", "electron_affinity_kcal_per_mol": 69.5}